Reaction enthalpies from bond strengths, computed (isolated molecules, 298.15 K, bond dissociation enthalpies in kcal/mol, from a machine-learned potential, ±0.5 kcal/mol):

O=C(NCBr)c1ccccc1 + C (methane) -> CC(=O)c1ccccc1 (acetophenone) + NCBr
Broken: C-N in O=C(NCBr)c1ccccc1 95.7, C-H in C (methane) 104.7
Formed: C-C in CC(=O)c1ccccc1 (acetophenone) 84.9, N-H in NCBr 104.2
ΔH = 200.4 - 189.1 = 11.3 kcal/mol

COC(=O)C(C#N)Cc1ccco1 + [H][H] (hydrogen) -> CO (methanol) + N#CC(C=O)Cc1ccco1
Broken: O-C in COC(=O)C(C#N)Cc1ccco1 101.7, H-H in [H][H] (hydrogen) 104.1
Formed: O-H in CO (methanol) 104.7, C-H in N#CC(C=O)Cc1ccco1 91.2
ΔH = 205.8 - 195.9 = 9.9 kcal/mol

C=Cc1cccc(C(N)=O)n1 + Cl (hydrogen chloride) -> C=Cc1cc(Cl)cc(C(N)=O)n1 + [H][H] (hydrogen)
Broken: C-H in C=Cc1cccc(C(N)=O)n1 112.3, Cl-H in Cl (hydrogen chloride) 103.0
Formed: C-Cl in C=Cc1cc(Cl)cc(C(N)=O)n1 96.0, H-H in [H][H] (hydrogen) 104.1
ΔH = 215.3 - 200.1 = 15.2 kcal/mol